# Enthalpies of homolysis (calculated, gas phase, 298.15 K, from a machine-learned potential, ±0.5 kcal/mol)

## Nc1ccnc(NO)n1

bond: radicals formed | enthalpy of homolysis (kcal/mol)
C-N: amino radical, [NH2] + ONc1n[c]ccn1 | 108.5
C-N: Nc1ccn[c]n1 + [NH]O | 88.7
N-O: [NH]c1nccc(N)n1 + hydroxyl radical, [OH] | 60.6
N-H: [NH]c1ccnc(NO)n1 + hydrogen atom, [H] | 100.3
C-H: Nc1[c]cnc(NO)n1 + hydrogen atom, [H] | 115.9
C-H: Nc1c[c]nc(NO)n1 + hydrogen atom, [H] | 108.3
N-H: Nc1ccnc([N]O)n1 + hydrogen atom, [H] | 80.2
O-H: Nc1ccnc(N[O])n1 + hydrogen atom, [H] | 76.3

## Nc1ccnn1B(O)O

C-N: amino radical, [NH2] + OB(O)n1[c]ccn1 | 112.0
B-N: NC1=CC=N[N]1 + O[B]O | 118.5
B-O: Nc1ccnn1[B]O + hydroxyl radical, [OH] | 152.2
N-H: [NH]c1ccnn1B(O)O + hydrogen atom, [H] | 91.3
C-H: Nc1[c]cnn1B(O)O + hydrogen atom, [H] | 121.0
C-H: Nc1c[c]nn1B(O)O + hydrogen atom, [H] | 116.1
O-H: Nc1ccnn1B([O])O + hydrogen atom, [H] | 121.9

## Nc1ccnnc1

C-N: amino radical, [NH2] + [c]1ccnnc1 | 105.3
N-H: [NH]c1ccnnc1 + hydrogen atom, [H] | 95.9
C-H: Nc1[c]cnnc1 + hydrogen atom, [H] | 111.9
C-H: Nc1c[c]nnc1 + hydrogen atom, [H] | 108.7
C-H: Nc1[c]nncc1 + hydrogen atom, [H] | 107.3